Calculated conformers (isolated molecules, atoms numbered as in the SMILES, hydrogens last, ±0.4 kJ/mol):

CC(C)[C@H]1SC[C@H]([Si](C)(C)CCN)C[C@H]1Cl:

conformer: shape | energy above the lowest (kJ/mol)
- 1: C1-C2-C4-S5 -173°; C6-C7-Si8-C9 -69°; C7-Si8-C11-C12 -40°; Si8-C11-C12-N13 -55°; C11-C12-N13-H38 -67°; C2 on C4 equatorial; Si8 on C7 equatorial; Cl16 on C15 axial | 0.00
- 2: C1-C2-C4-S5 -173°; C6-C7-Si8-C9 -173°; C7-Si8-C11-C12 -50°; Si8-C11-C12-N13 -53°; C11-C12-N13-H38 -59°; C2 on C4 equatorial; Si8 on C7 equatorial; Cl16 on C15 axial | 4.53
- 3: C1-C2-C4-S5 -174°; C6-C7-Si8-C9 175°; C7-Si8-C11-C12 177°; Si8-C11-C12-N13 -176°; C11-C12-N13-H38 -62°; C2 on C4 equatorial; Si8 on C7 equatorial; Cl16 on C15 axial | 5.59
- 4: C1-C2-C4-S5 63°; C6-C7-Si8-C9 173°; C7-Si8-C11-C12 174°; Si8-C11-C12-N13 179°; C11-C12-N13-H38 -58°; C2 on C4 equatorial; Si8 on C7 equatorial; Cl16 on C15 axial | 5.93
- 5: C1-C2-C4-S5 63°; C6-C7-Si8-C9 172°; C7-Si8-C11-C12 172°; Si8-C11-C12-N13 -178°; C11-C12-N13-H38 -178°; C2 on C4 equatorial; Si8 on C7 equatorial; Cl16 on C15 axial | 6.23

CC(C)[C@H]1SC[C@H]([Si](C)(C)CCN)C[C@@H]1Cl:

- 1: C1-C2-C4-S5 -65°; C6-C7-Si8-C9 -65°; C7-Si8-C11-C12 52°; Si8-C11-C12-N13 -177°; C11-C12-N13-H38 -62°; C2 on C4 equatorial; Si8 on C7 equatorial; Cl16 on C15 equatorial | 0.00
- 2: C1-C2-C4-S5 60°; C6-C7-Si8-C9 -68°; C7-Si8-C11-C12 -175°; Si8-C11-C12-N13 -179°; C11-C12-N13-H38 58°; C2 on C4 equatorial; Si8 on C7 equatorial; Cl16 on C15 equatorial | 1.92
- 3: C1-C2-C4-S5 61°; C6-C7-Si8-C9 -174°; C7-Si8-C11-C12 -176°; Si8-C11-C12-N13 177°; C11-C12-N13-H38 179°; C2 on C4 equatorial; Si8 on C7 equatorial; Cl16 on C15 equatorial | 2.05
- 4: C1-C2-C4-S5 60°; C6-C7-Si8-C9 -59°; C7-Si8-C11-C12 92°; Si8-C11-C12-N13 180°; C11-C12-N13-H38 60°; C2 on C4 equatorial; Si8 on C7 equatorial; Cl16 on C15 equatorial | 4.43
- 5: C1-C2-C4-S5 -66°; C6-C7-Si8-C9 -64°; C7-Si8-C11-C12 48°; Si8-C11-C12-N13 65°; C11-C12-N13-H38 55°; C2 on C4 equatorial; Si8 on C7 equatorial; Cl16 on C15 equatorial | 5.67